Reaction thermochemistry (computed, isolated molecules, 298.15 K, ±0.7 kcal/mol)

reaction: ΔH (kcal/mol); ΔG (kcal/mol)
C=CC1COC(Cl)(S(C)(=O)=O)C1 + hydrogen chloride, Cl → C=CC1COC(S(C)(=O)=O)C1 + chlorine, ClCl: 29.7; 29.1